Calculated conformers (isolated molecules, atoms numbered as in the SMILES, hydrogens last, from a machine-learned potential, ±0.4 kJ/mol)

**O=S(=O)(Nc1ccncc1O)[C@H]1COC[C@H]1OCc1nnno1**

conformer	shape	energy above the lowest (kJ/mol)
1	O1-S2-N4-C5 -169°; S2-N4-C5-C6 -43°; C9-C10-O11-H28 45°; O1-S2-C12-C13 -67°; C15-C16-O17-C18 -75°; hydrogen bond O11-H···N20 1.99 Å	0.0
2	O1-S2-N4-C5 -168°; S2-N4-C5-C6 -118°; C9-C10-O11-H28 151°; O1-S2-C12-C13 -169°; C15-C16-O17-C18 -132°; hydrogen bond N4-H···O17 2.18 Å; hydrogen bond O11-H···O3 1.83 Å	1.2
3	O1-S2-N4-C5 -98°; S2-N4-C5-C6 -112°; C9-C10-O11-H28 168°; O1-S2-C12-C13 179°; C15-C16-O17-C18 -150°; hydrogen bond N4-H···O17 2.29 Å; hydrogen bond N4-H···N20 2.18 Å; hydrogen bond O11-H···O1 2.10 Å	8.3
4	O1-S2-N4-C5 -176°; S2-N4-C5-C6 -116°; C9-C10-O11-H28 154°; O1-S2-C12-C13 -173°; C15-C16-O17-C18 -70°; hydrogen bond N4-H···O17 2.25 Å; hydrogen bond O11-H···O3 1.82 Å	8.4
5	O1-S2-N4-C5 -163°; S2-N4-C5-C6 -37°; C9-C10-O11-H28 12°; O1-S2-C12-C13 -46°; C15-C16-O17-C18 -76°	11.7

**O=S(=O)(Nc1ccncc1O)[C@H]1COC[C@@H]1OCc1nnno1**

conformer	shape	energy above the lowest (kJ/mol)
1	O1-S2-N4-C5 -57°; S2-N4-C5-C6 -121°; C9-C10-O11-H28 161°; O1-S2-C12-C13 31°; C15-C16-O17-C18 176°; hydrogen bond N4-H···N20 2.21 Å; hydrogen bond O11-H···O1 1.78 Å	0.0
2	O1-S2-N4-C5 177°; S2-N4-C5-C6 117°; C9-C10-O11-H28 -157°; O1-S2-C12-C13 58°; C15-C16-O17-C18 167°; hydrogen bond O11-H···O3 1.82 Å	7.0
3	O1-S2-N4-C5 -66°; S2-N4-C5-C6 -117°; C9-C10-O11-H28 164°; O1-S2-C12-C13 -91°; C15-C16-O17-C18 169°; hydrogen bond O11-H···O1 1.80 Å	11.2
4	O1-S2-N4-C5 -52°; S2-N4-C5-C6 -121°; C9-C10-O11-H28 160°; O1-S2-C12-C13 -65°; C15-C16-O17-C18 80°; hydrogen bond O11-H···O1 1.78 Å	11.2
5	O1-S2-N4-C5 24°; S2-N4-C5-C6 -74°; C9-C10-O11-H28 -175°; O1-S2-C12-C13 61°; C15-C16-O17-C18 -53°; hydrogen bond O11-H···O17 2.08 Å	21.7

**C=Cc1nc(OC(F)(F)F)c([P@](C)CO[C@H](O)c2ncns2)o1**

conformer	shape	energy above the lowest (kJ/mol)
1	C1-C2-C3-N4 -180°; N4-C5-O6-C7 41°; C5-O6-C7-F8 -76°; C5-C11-P12-C13 146°; C11-P12-C14-O15 55°; hydrogen bond O17-H···N19 2.12 Å	0.0
2	C1-C2-C3-N4 -178°; N4-C5-O6-C7 -77°; C5-O6-C7-F8 64°; C5-C11-P12-C13 162°; C11-P12-C14-O15 49°; hydrogen bond O17-H···N19 2.18 Å	0.9
3	C1-C2-C3-N4 179°; N4-C5-O6-C7 -36°; C5-O6-C7-F8 -168°; C5-C11-P12-C13 -154°; C11-P12-C14-O15 -67°; hydrogen bond O17-H···N19 2.16 Å	1.3
4	C1-C2-C3-N4 1°; N4-C5-O6-C7 50°; C5-O6-C7-F8 165°; C5-C11-P12-C13 -18°; C11-P12-C14-O15 49°; hydrogen bond O17-H···N19 2.19 Å	3.4
5	C1-C2-C3-N4 -179°; N4-C5-O6-C7 35°; C5-O6-C7-F8 -75°; C5-C11-P12-C13 -128°; C11-P12-C14-O15 -155°; hydrogen bond O17-H···N19 2.15 Å	10.4

**C=Cc1nc(OC(F)(F)F)c([P@](C)CO[C@@H](O)c2ncns2)o1**

conformer	shape	energy above the lowest (kJ/mol)
1	C1-C2-C3-N4 1°; N4-C5-O6-C7 -46°; C5-O6-C7-F8 -44°; C5-C11-P12-C13 32°; C11-P12-C14-O15 59°; hydrogen bond O17-H···N19 2.20 Å	0.0
2	C1-C2-C3-N4 178°; N4-C5-O6-C7 42°; C5-O6-C7-F8 -76°; C5-C11-P12-C13 8°; C11-P12-C14-O15 58°; hydrogen bond O17-H···N19 2.09 Å	0.4
3	C1-C2-C3-N4 -179°; N4-C5-O6-C7 -48°; C5-O6-C7-F8 -46°; C5-C11-P12-C13 -143°; C11-P12-C14-O15 -92°; hydrogen bond O17-H···N19 2.14 Å	6.3
4	C1-C2-C3-N4 -1°; N4-C5-O6-C7 -1°; C5-O6-C7-F8 -61°; C5-C11-P12-C13 44°; C11-P12-C14-O15 172°; hydrogen bond O17-H···N19 2.15 Å	11.6
5	C1-C2-C3-N4 0°; N4-C5-O6-C7 -38°; C5-O6-C7-F8 -48°; C5-C11-P12-C13 -142°; C11-P12-C14-O15 -66°; hydrogen bond O17-H···N19 2.23 Å	15.1